## Enthalpies of homolysis (calculated, gas phase, 298.15 K, some bonds left out, machine-learned potential, ±0.5 kcal/mol)

### CC(=O)ON(CF)C(=O)O

bond: radicals formed; enthalpy of homolysis (kcal/mol)
C-C: methyl radical ([CH3]) + O=[C]ON(CF)C(=O)O; 95.7
C-O: acetyl radical (C[C]=O) + [O]N(CF)C(=O)O; 68.2
N-O: CC([O])=O + O=C(O)[N]CF; 57.7
C-N: CC(=O)O[N]C(=O)O + [CH2]F; 85.1
C-F: [CH2]N(OC(C)=O)C(=O)O + fluorine atom ([F]); 110.0
C-N: CC(=O)O[N]CF + O=[C]O; 83.1
C-O: CC(=O)ON([C]=O)CF + hydroxyl radical ([OH]); 107.3
C-H: [CH2]C(=O)ON(CF)C(=O)O + hydrogen atom ([H]); 98.9
C-H: CC(=O)ON([CH]F)C(=O)O + hydrogen atom ([H]); 100.4
O-H: CC(=O)ON(CF)C([O])=O + hydrogen atom ([H]); 110.8

### CC(C)(C)N(C(=O)O)C(=O)O

C-C: methyl radical ([CH3]) + C[C](C)N(C(=O)O)C(=O)O; 77.4
C-N: tert-butyl radical (C[C](C)C) + O=C(O)[N]C(=O)O; 91.7
C-N: CC(C)(C)[N]C(=O)O + O=[C]O; 90.9
C-O: CC(C)(C)N([C]=O)C(=O)O + hydroxyl radical ([OH]); 102.0
C-H: [CH2]C(C)(C)N(C(=O)O)C(=O)O + hydrogen atom ([H]); 100.7
O-H: CC(C)(C)N(C([O])=O)C(=O)O + hydrogen atom ([H]); 107.2

### CC(C)(C)N(C(=O)O)c1ccc(F)cc1

C-C: methyl radical ([CH3]) + C[C](C)N(C(=O)O)c1ccc(F)cc1; 83.6
C-N: tert-butyl radical (C[C](C)C) + O=C(O)[N]c1ccc(F)cc1; 75.6
C-N: CC(C)(C)[N]c1ccc(F)cc1 + O=[C]O; 85.8
C-O: CC(C)(C)N([C]=O)c1ccc(F)cc1 + hydroxyl radical ([OH]); 106.9
C-N: CC(C)(C)[N]C(=O)O + Fc1cc[c]cc1; 101.3
C-F: CC(C)(C)N(C(=O)O)c1cc[c]cc1 + fluorine atom ([F]); 126.5
C-H: [CH2]C(C)(C)N(C(=O)O)c1ccc(F)cc1 + hydrogen atom ([H]); 102.9
O-H: CC(C)(C)N(C([O])=O)c1ccc(F)cc1 + hydrogen atom ([H]); 107.5
C-H: CC(C)(C)N(C(=O)O)c1[c]cc(F)cc1 + hydrogen atom ([H]); 114.1
C-H: CC(C)(C)N(C(=O)O)c1c[c]c(F)cc1 + hydrogen atom ([H]); 115.2

### CC(C)(C)N(OC(F)(F)F)C(=O)O

C-C: methyl radical ([CH3]) + C[C](C)N(OC(F)(F)F)C(=O)O; 84.4
C-N: tert-butyl radical (C[C](C)C) + O=C(O)[N]OC(F)(F)F; 77.8
N-O: CC(C)(C)[N]C(=O)O + [O]C(F)(F)F; 62.6
C-O: CC(C)(C)N([O])C(=O)O + F[C](F)F; 66.1
C-F: CC(C)(C)N(O[C](F)F)C(=O)O + fluorine atom ([F]); 127.5
C-N: CC(C)(C)[N]OC(F)(F)F + O=[C]O; 74.0
C-O: CC(C)(C)N([C]=O)OC(F)(F)F + hydroxyl radical ([OH]); 103.8
C-H: [CH2]C(C)(C)N(OC(F)(F)F)C(=O)O + hydrogen atom ([H]); 101.9
O-H: CC(C)(C)N(OC(F)(F)F)C([O])=O + hydrogen atom ([H]); 108.3

### CC(C)(C)N(S)C(=O)O

C-C: methyl radical ([CH3]) + C[C](C)N(S)C(=O)O; 82.6
C-N: tert-butyl radical (C[C](C)C) + O=C(O)[N]S; 65.8
N-S: CC(C)(C)[N]C(=O)O + sulfanyl radical ([SH]); 62.6
C-N: CC(C)(C)[N]S + O=[C]O; 76.3
C-O: CC(C)(C)N(S)[C]=O + hydroxyl radical ([OH]); 101.7
C-H: [CH2]C(C)(C)N(S)C(=O)O + hydrogen atom ([H]); 101.7
S-H: CC(C)(C)N([S])C(=O)O + hydrogen atom ([H]); 70.2

### CC(C)(C)N([SiH3])C(=O)O

C-C: methyl radical ([CH3]) + C[C](C)N([SiH3])C(=O)O; 82.3
C-N: tert-butyl radical (C[C](C)C) + O=C(O)[N][SiH3]; 89.5
N-Si: CC(C)(C)[N]C(=O)O + [SiH3]; 100.1
C-O: CC(C)(C)N([SiH3])[C]=O + hydroxyl radical ([OH]); 105.2
C-H: [CH2]C(C)(C)N([SiH3])C(=O)O + hydrogen atom ([H]); 101.6
Si-H: CC(C)(C)N([SiH2])C(=O)O + hydrogen atom ([H]); 92.2
O-H: CC(C)(C)N([SiH3])C([O])=O + hydrogen atom ([H]); 107.5

### CC(C)N(CCl)C(=O)O

C-C: methyl radical ([CH3]) + C[CH]N(CCl)C(=O)O; 84.6
C-N: isopropyl radical (C[CH]C) + O=C(O)[N]CCl; 94.5
C-N: CC(C)[N]C(=O)O + [CH2]Cl; 89.7
C-Cl: [CH2]N(C(=O)O)C(C)C + chlorine atom ([Cl]); 78.3
C-N: CC(C)[N]CCl + O=[C]O; 97.4
C-O: CC(C)N([C]=O)CCl + hydroxyl radical ([OH]); 107.8
C-H: [CH2]C(C)N(CCl)C(=O)O + hydrogen atom ([H]); 101.8
C-H: C[C](C)N(CCl)C(=O)O + hydrogen atom ([H]); 95.8
C-H: CC(C)N([CH]Cl)C(=O)O + hydrogen atom ([H]); 96.1
O-H: CC(C)N(CCl)C([O])=O + hydrogen atom ([H]); 108.9

### CC(C)N(N)C(=O)O

C-C: methyl radical ([CH3]) + C[CH]N(N)C(=O)O; 84.9
C-N: isopropyl radical (C[CH]C) + N[N]C(=O)O; 67.6
N-N: CC(C)[N]C(=O)O + amino radical ([NH2]); 72.5
C-N: CC(C)[N]N + O=[C]O; 81.0
C-O: CC(C)N(N)[C]=O + hydroxyl radical ([OH]); 107.2
C-H: [CH2]C(C)N(N)C(=O)O + hydrogen atom ([H]); 103.0
C-H: C[C](C)N(N)C(=O)O + hydrogen atom ([H]); 96.7
N-H: CC(C)N([NH])C(=O)O + hydrogen atom ([H]); 82.6
O-H: CC(C)N(N)C([O])=O + hydrogen atom ([H]); 108.0